Calculated isomers (isolated molecules, 298.15 K):

**C2H4O3S (±0.007 eV)**

isomer                  ΔH relative to the lowest isomer listed (eV)
C[S@@](=O)/C=[O+]\[O-]  0.000
C[S@@](=O)/C=[O+]/[O-]  0.240

**C6H9BrOS (±0.018 eV)**

isomer                    ΔH relative to the lowest isomer listed (eV)
C=C(C)COC(=S)CBr          0.000
CC#CC[C@@H](Br)[S@](C)=O  1.320

**C6H11O2P (±0.008 eV)**

isomer             ΔH relative to the lowest isomer listed (eV)
CP(C)/C=C/CC(=O)O  0.000
CP(C)/C=C\CC(=O)O  0.017

**C11H20N2O (±0.01 eV)**

isomer                           ΔH relative to the lowest isomer listed (eV)
O=C([C@@H]1CCCNC1)[C@H]1CCCCN1   0.000
O=C([C@@H]1CCCNC1)[C@@H]1CCCCN1  0.005

**C10H15N (±0.009 eV)**

isomer                           ΔH relative to the lowest isomer listed (eV)
N#C[C@@H]1CCC[C@H]2CCC[C@@H]21   0.000
N#C[C@@H]1CCC[C@@H]2CCC[C@H]21   0.001
N#C[C@@H]1CCC[C@H]2CCC[C@H]21    0.034
N#C[C@@H]1CCC[C@@H]2CCC[C@@H]21  0.041

**C5H12N5O2PS (±0.01 eV)**

isomer                          ΔH relative to the lowest isomer listed (eV)
CN[C@@](NO)(SC)[P@@](C)c1nnno1  0.000
CN[C@@](NO)(SC)[P@](C)c1nnno1   0.034